## Reaction enthalpies from bond strengths (calculated, isolated molecules, 298.15 K, bond dissociation enthalpies in kJ/mol, machine-learned potential, ±2 kJ/mol)

COc1ccsc1CN + hydrogen fluoride (F) -> NCF + COc1ccsc1; broken C-C in COc1ccsc1CN 418.6, F-H in hydrogen fluoride (F) 570.3; formed C-F in NCF 475.2, C-H in COc1ccsc1 496.2; ΔH 988.9 - 971.4 = 17.5 kJ/mol